Computed forces (kJ/mol/nm, ±9) and positions (nm), distorted molecules. Atoms in the order of the SMILES, hydrogens last

COC(=O)C(=O)CC(=O)C(C)=O

Energy above the relaxed shape: 141.7 kJ/mol

atom  Fx (kJ/mol/nm)  Fy (kJ/mol/nm)  Fz (kJ/mol/nm)  x (nm)   y (nm)   z (nm)
C1    -2505           -1736           -1445           -0.2292  -0.2257  0.0762
O2    -2907           -926            3230            -0.2307  -0.0866  0.0560
C3    3602            3498            -4970           -0.1327  -0.0421  -0.0025
O4    -257            -192            1021            -0.0459  -0.1020  -0.0652
C5    -2339           -1136           4933            -0.1379  0.1173   -0.0254
O6    1800            -926            -2324           -0.2223  0.1793   0.0424
C7    -1851           1715            -2254           -0.0267  0.1745   -0.0988
C8    4995            -2790           -683            0.1028   0.1148   -0.0990
O9    -2192           945             1653            0.1800   0.0966   -0.1960
C10   -1401           1097            1736            0.1591   0.0652   0.0386
C11   -3995           -1223           1154            0.3023   -0.0005  0.0435
O12   2157            -967            -1984           0.0844   0.0910   0.1366
H13   767             549             -263            -0.3176  -0.2545  0.1373
H14   923             46              403             -0.1397  -0.2653  0.1163
H15   349             -93             849             -0.2468  -0.2682  -0.0257
H16   92              -309            -443            -0.0605  0.1793   -0.2022
H17   382             635             658             -0.0258  0.2794   -0.0775
H18   188             109             -1052           0.3185   -0.0249  0.1512
H19   525             534             553             0.2908   -0.0894  -0.0227
H20   1667            1171            -773            0.3649   0.0705   0.0029

CCN(C)/C=C\[N+](=O)[O-]

Energy above the relaxed shape: 769.7 kJ/mol

atom  Fx (kJ/mol/nm)  Fy (kJ/mol/nm)  Fz (kJ/mol/nm)  x (nm)   y (nm)   z (nm)
C1    -4150           1117            -3866           0.0331   -0.2479  0.0558
C2    9325            2548            -7554           0.0463   -0.1198  0.1232
N3    73              -3509           -1196           0.0298   0.0216   0.0401
C4    1606            -7243           12780           0.1286   0.0391   -0.0729
C5    3404            2196            -5190           -0.0956  0.0781   0.0663
C6    2501            -5475           6458            -0.1511  0.1810   -0.0333
N7    -2645           -3018           246             -0.1082  0.1992   -0.1631
O8    1351            1030            -3194           -0.1605  0.3072   -0.1912
O9    -364            3734            1612            -0.0716  0.0948   -0.2391
H10   -150            115             1630            0.0885   -0.2582  -0.0429
H11   119             -1219           464             0.0467   -0.3242  0.1267
H12   1949            -1258           785             -0.0802  -0.2375  0.0168
H13   -2008           -8              827             0.1630   -0.1096  0.1361
H14   -4494           1110            7189            -0.0031  -0.0947  0.1971
H15   -1334           -4826           -8235           0.1236   0.0032   -0.1567
H16   -3544           963             -1814           0.2532   -0.0029  -0.0125
H17   1859            11536           -962            0.1450   0.1261   -0.0825
H18   -2734           980             752             -0.0842  0.0528   0.1705
H19   -767            1226            -732            -0.2221  0.2372   0.0204

S=C(Nc1cccs1)NC1CCC1

Energy above the relaxed shape: 58.6 kJ/mol

atom  Fx (kJ/mol/nm)  Fy (kJ/mol/nm)  Fz (kJ/mol/nm)  x (nm)   y (nm)   z (nm)
S1    37              -29             -32             0.2565   -0.1178  -0.1710
C2    -166            -48             184             0.1366   -0.1077  -0.0562
N3    25              -6              52              0.1413   -0.1876  0.0557
C4    26              -11             -60             0.0568   -0.1741  0.1667
C5    -9              21              44              -0.0710  -0.2211  0.1803
C6    -6              -14             -32             -0.1290  -0.1855  0.3051
C7    -8              -12             -15             -0.0440  -0.1129  0.3836
S8    13              17              12              0.1059   -0.0845  0.3065
N9    528             -98             -1396           0.0306   -0.0258  -0.0642
C10   -2200           4397            8410            0.0143   0.0631   -0.1821
C11   539             -505            -995            -0.1240  0.1412   -0.1742
C12   13              -103            143             -0.0486  0.2668   -0.2240
C13   -15             -706            -975            0.0809   0.2068   -0.1646
H14   30              -9              21              0.2266   -0.2400  0.0640
H15   -4              -4              -9              -0.1194  -0.2797  0.1037
H16   8               0               3               -0.2284  -0.2139  0.3357
H17   0               10              14              -0.0615  -0.0759  0.4831
H18   -109            157             -215            -0.0329  -0.0225  0.0140
H19   1225            -2828           -5163           0.0339   0.0200   -0.2653
H20   -160            167             -8              -0.2028  0.0990   -0.2360
H21   283             -260            31              -0.1617  0.1570   -0.0731
H22   -1              1               -12             -0.0448  0.2701   -0.3326
H23   -4              12              6               -0.0817  0.3632   -0.1865
H24   -88             -383            1               0.0946   0.2375   -0.0609
H25   43              234             -8              0.1742   0.2182   -0.2189

CC/C=C(\O)Cc1ccc(F)cc1

Energy above the relaxed shape: 200.8 kJ/mol

atom  Fx (kJ/mol/nm)  Fy (kJ/mol/nm)  Fz (kJ/mol/nm)  x (nm)   y (nm)   z (nm)
C1    -1823           946             -3127           -0.2055  -0.0037  -0.2805
C2    -645            -836            2624            -0.0618  -0.0345  -0.2760
C3    -5124           -6186           -3101           -0.0091  0.0005   -0.1384
C4    6501            6876            4837            0.0726   0.0876   -0.1176
O5    -964            -130            -3381           0.1274   0.1802   -0.1979
C6    764             -89             235             0.1294   0.1264   0.0209
C7    2640            -3193           -1188           0.0861   0.0415   0.1358
C8    -2646           2278            1572            -0.0271  0.0616   0.2049
C9    924             -1785           -1266           -0.0679  -0.0171  0.3131
C10   -6691           2630            4418            0.0046   -0.1381  0.3319
F11   289             641             -782            -0.0367  -0.2239  0.4317
C12   7252            -4602           -2601           0.1086   -0.1628  0.2657
C13   553             2813            -957            0.1552   -0.0834  0.1638
H14   598             2               1387            -0.2511  -0.0262  -0.3839
H15   -396            -904            965             -0.2681  -0.0475  -0.2082
H16   27              680             182             -0.2225  0.1019   -0.2712
H17   1226            1166            -1563           -0.0129  0.0088   -0.3556
H18   347             -1232           -210            -0.0510  -0.1389  -0.2884
H19   -271            -366            497             -0.0409  -0.0616  -0.0584
H20   1059            627             1243            0.0829   0.1646   -0.2866
H21   -265            354             -306            0.0995   0.2277   0.0449
H22   -1141           -432            -141            0.2423   0.1349   0.0162
H23   592             -1084           235             -0.0871  0.1548   0.1830
H24   -742            390             664             -0.1616  -0.0052  0.3593
H25   -992            1638            -626            0.1674   -0.2586  0.2946
H26   -1074           -202            389             0.2544   -0.0988  0.1150